## Calculated conformers (gas phase, atoms numbered as in the SMILES, hydrogens last, ±0.1 kcal/mol)

### O=C(COc1ccccc1)C[C@H](O)B(O)O

conformer	shape	relative energy (kcal/mol)
1	O1-C2-C3-O4 -158°; C2-C3-O4-C5 73°; C3-O4-C5-C6 179°; O1-C2-C11-C12 -16°; C2-C11-C12-O13 -164°; hydrogen bond O13-H···O16 2.10 Å; hydrogen bond O15-H···O1 1.85 Å	0.00
2	O1-C2-C3-O4 160°; C2-C3-O4-C5 179°; C3-O4-C5-C6 179°; O1-C2-C11-C12 18°; C2-C11-C12-O13 75°; hydrogen bond O13-H···O16 2.15 Å	4.43
3	O1-C2-C3-O4 -1°; C2-C3-O4-C5 74°; C3-O4-C5-C6 -175°; O1-C2-C11-C12 -54°; C2-C11-C12-O13 65°; hydrogen bond O13-H···O1 1.98 Å; hydrogen bond O16-H···O13 2.18 Å	5.57
4	O1-C2-C3-O4 148°; C2-C3-O4-C5 -70°; C3-O4-C5-C6 178°; O1-C2-C11-C12 126°; C2-C11-C12-O13 -47°; hydrogen bond O13-H···O16 2.21 Å	6.65
5	O1-C2-C3-O4 -8°; C2-C3-O4-C5 -74°; C3-O4-C5-C6 -177°; O1-C2-C11-C12 -5°; C2-C11-C12-O13 172°	9.87

### O=C(COc1ccccc1)CC(O)O

conformer	shape	relative energy (kcal/mol)
1	O1-C2-C3-O4 170°; C2-C3-O4-C5 -78°; C3-O4-C5-C6 -171°; O1-C2-C11-C12 -28°; C2-C11-C12-O13 -65°; hydrogen bond O14-H···O1 1.96 Å	0.00
2	O1-C2-C3-O4 -149°; C2-C3-O4-C5 -176°; C3-O4-C5-C6 -1°; O1-C2-C11-C12 -55°; C2-C11-C12-O13 -58°; hydrogen bond O14-H···O1 1.99 Å	0.48
3	O1-C2-C3-O4 -153°; C2-C3-O4-C5 72°; C3-O4-C5-C6 179°; O1-C2-C11-C12 -126°; C2-C11-C12-O13 -88°	0.52
4	O1-C2-C3-O4 -163°; C2-C3-O4-C5 -178°; C3-O4-C5-C6 178°; O1-C2-C11-C12 -22°; C2-C11-C12-O13 55°; hydrogen bond O13-H···O1 1.95 Å	0.59
5	O1-C2-C3-O4 -150°; C2-C3-O4-C5 70°; C3-O4-C5-C6 2°; O1-C2-C11-C12 -127°; C2-C11-C12-O13 174°	1.93

### O=C(COc1ccccc1)C[C@H](O)[N+](=O)[O-]

conformer	shape	relative energy (kcal/mol)
1	O1-C2-C3-O4 -156°; C2-C3-O4-C5 72°; C3-O4-C5-C6 1°; O1-C2-C11-C12 -14°; C2-C11-C12-O13 56°; hydrogen bond O13-H···O1 2.02 Å	0.00
2	O1-C2-C3-O4 -165°; C2-C3-O4-C5 -177°; C3-O4-C5-C6 -2°; O1-C2-C11-C12 -10°; C2-C11-C12-O13 56°; hydrogen bond O13-H···O1 2.03 Å	0.73
3	O1-C2-C3-O4 154°; C2-C3-O4-C5 178°; C3-O4-C5-C6 180°; O1-C2-C11-C12 32°; C2-C11-C12-O13 -166°	1.23
4	O1-C2-C3-O4 -165°; C2-C3-O4-C5 -177°; C3-O4-C5-C6 0°; O1-C2-C11-C12 -120°; C2-C11-C12-O13 178°	1.90